Vibrations, calculated (gas phase, harmonic):

**Fc1ccc(/C=C/C=C/[SiH3])cc1, C10H11FSi**

Vibrational wavenumbers, cm⁻¹: 27, 52, 60, 100, 151, 158, 214, 251, 262, 335, 396, 413, 422, 481, 521, 557, 644, 646, 649, 722, 786, 805, 823, 826, 849, 874, 892, 948, 953, 956, 973, 975, 976, 1030, 1032, 1114, 1145, 1178, 1206, 1238, 1272, 1304, 1321, 1328, 1329, 1359, 1446, 1550, 1619, 1638, 1656, 1679, 2242, 2246, 2251, 3119, 3130, 3141, 3160, 3183, 3197, 3217, 3218
Zero-point energy: 4.727 eV
Entropy at 298.15 K (vibrations below 60 cm^-1 counted as 60): 462.2 J/(mol K)
Rotational constants (GHz): 4.318, 0.217, 0.207

**Fc1ccc(/C=C\C=C/[SiH3])cc1, C10H11FSi**

Vibrational wavenumbers, cm⁻¹: 14, 33, 46, 93, 138, 164, 215, 298, 315, 389, 413, 423, 465, 494, 524, 611, 640, 653, 694, 718, 762, 775, 783, 813, 833, 850, 870, 951, 963, 965, 972, 981, 991, 1033, 1034, 1052, 1114, 1178, 1197, 1229, 1267, 1277, 1319, 1332, 1379, 1434, 1456, 1547, 1599, 1633, 1656, 1672, 2244, 2253, 2257, 3124, 3150, 3156, 3179, 3185, 3198, 3217, 3218
Zero-point energy: 4.738 eV
Entropy at 298.15 K (vibrations below 60 cm^-1 counted as 60): 458.4 J/(mol K)
Rotational constants (GHz): 2.678, 0.282, 0.262

**Fc1ccc(/C=C\C=C\[SiH3])cc1, C10H11FSi**

Vibrational wavenumbers, cm⁻¹: 35, 52, 87, 113, 134, 177, 204, 261, 323, 332, 409, 424, 449, 469, 527, 605, 642, 651, 682, 719, 764, 784, 825, 833, 849, 853, 874, 947, 955, 964, 975, 980, 988, 1034, 1036, 1083, 1114, 1178, 1198, 1227, 1267, 1278, 1318, 1329, 1336, 1428, 1444, 1548, 1610, 1634, 1656, 1672, 2243, 2247, 2252, 3118, 3146, 3156, 3167, 3185, 3198, 3217, 3218
Zero-point energy: 4.738 eV
Entropy at 298.15 K (vibrations below 60 cm^-1 counted as 60): 457.1 J/(mol K)
Rotational constants (GHz): 1.539, 0.331, 0.284

**COc1ccc([C@@](C)(O)C#N)cc1, C10H11NO2**

Vibrational wavenumbers, cm⁻¹: 36, 69, 113, 120, 183, 202, 220, 249, 265, 276, 335, 360, 409, 419, 430, 443, 509, 540, 598, 602, 641, 672, 742, 812, 830, 852, 897, 959, 965, 987, 1030, 1063, 1080, 1127, 1131, 1183, 1185, 1203, 1214, 1266, 1291, 1341, 1347, 1367, 1414, 1450, 1480, 1490, 1498, 1507, 1517, 1554, 1629, 1664, 2284, 3025, 3057, 3095, 3150, 3151, 3162, 3188, 3192, 3209, 3223, 3814
Zero-point energy: 5.227 eV
Entropy at 298.15 K (vibrations below 60 cm^-1 counted as 60): 459.1 J/(mol K)
Rotational constants (GHz): 1.855, 0.434, 0.380